**House of single atoms of Al, Cl and H, AlH8Cl7, computed**

Start (Å):
H (-3.07, 0.13, 0.09); H (-1.57, -0.09, 0.07); Cl (-0.18, -0.03, -0.03); Cl (1.35, 0.03, 0.02); Al (2.68, -0.02, -0.11); H (3.15, 1.11, -0.11); H (3.00, 2.54, -0.03); H (3.13, 3.99, -0.03); H (2.17, 5.04, 0.13); Cl (1.13, 6.02, -0.08); H (0.09, 6.99, 0.01); Cl (-0.86, 6.25, 0.06); H (-1.95, 5.21, -0.10); Cl (-2.93, 4.24, 0.13); Cl (-3.01, 2.94, 0.04); Cl (-2.99, 1.43, -0.07)

Relaxed: AlHCl, 5 HCl, H2 and Cl
Energy released: 1788 kcal/mol, ±2%

Heated to 2200 K, 1.5 ps at each temperature: AlHCl2, 5 HCl (hydrogen chloride) and H2 (hydrogen)